**Conformers, calculated (gas phase, atoms numbered as in the SMILES, hydrogens last, from a machine-learned potential, ±0.004 eV)**

**C=C(C)c1cccc(C(F)F)c1**

conformer: shape, energy above the lowest (eV)
1: C1-C2-C4-C5 -29°; C7-C8-C9-F10 -34°, 0.000
2: C1-C2-C4-C5 -152°; C7-C8-C9-F10 33°, 0.001

**CC(C)(C)COC(=N)CBr**

1: C1-C2-C5-O6 61°; C2-C5-O6-C7 180°; C5-O6-C7-N8 0°; O6-C7-C9-Br10 179°, 0.000
2: C1-C2-C5-O6 -179°; C2-C5-O6-C7 -107°; C5-O6-C7-N8 1°; O6-C7-C9-Br10 -179°, 0.042
3: C1-C2-C5-O6 61°; C2-C5-O6-C7 -175°; C5-O6-C7-N8 -5°; O6-C7-C9-Br10 -68°, 0.098

**CCc1cc(C(F)(F)F)ccn1**

1: C1-C2-C3-C4 -108°; C4-C5-C6-F7 -52°, 0.000
2: C1-C2-C3-C4 -107°; C4-C5-C6-F7 -26°, 0.000
3: C1-C2-C3-C4 -106°; C4-C5-C6-F7 22°, 0.000
4: C1-C2-C3-C4 102°; C4-C5-C6-F7 -150°, 0.000